Calculated positions (nm), displacements from the relaxed shape (nm), forces (kJ/mol/nm, ±9) and work on the way back, half of force times distance (kJ/mol), distorted molecules. Atoms in the order of the SMILES, hydrogens last

O=[N+]([O-])c1ccc(/C=C\Cc2ccco2)cc1

atom,x (nm),y (nm),z (nm),dx (nm),dy (nm),dz (nm),Fx (kJ/mol/nm),Fy (kJ/mol/nm),Fz (kJ/mol/nm),work (kJ/mol)
O1,0.4247,-0.0619,0.3554,-0.0052,0.0015,0.0016,2549,-1085,-615,7.9
N2,0.3132,-0.0230,0.3394,-0.0017,0.0009,-0.0022,-399,310,273,-0.2
O3,0.2486,0.0173,0.4328,0.0034,0.0000,-0.0005,-1794,743,619,3.2
C4,0.2562,-0.0233,0.2060,0.0001,0.0028,-0.0012,-1433,320,197,-0.3
C5,0.3318,-0.0696,0.1004,-0.0011,0.0026,-0.0009,581,-463,367,1.1
C6,0.2791,-0.0765,-0.0246,0.0026,-0.0031,0.0006,-2346,1226,-124,5.0
C7,0.1443,-0.0285,-0.0459,-0.0006,0.0022,0.0006,1609,-953,-990,1.8
C8,0.0905,-0.0347,-0.1832,-0.0001,0.0000,-0.0001,-811,-184,673,0.0
C9,-0.0350,-0.0670,-0.2200,-0.0005,-0.0017,-0.0002,709,269,1629,0.6
C10,-0.1477,-0.1071,-0.1293,-0.0008,-0.0004,0.0004,557,-1386,849,-0.2
C11,-0.2432,0.0005,-0.1039,-0.0006,-0.0043,0.0008,-736,1656,404,3.2
C12,-0.2368,0.1347,-0.1280,0.0021,-0.0036,0.0008,-1847,101,760,1.8
C13,-0.3657,0.1915,-0.0743,-0.0035,-0.0002,0.0040,2803,139,-1613,8.1
C14,-0.4296,0.0866,-0.0284,0.0009,0.0001,-0.0007,-1950,-547,1507,1.4
O15,-0.3618,-0.0274,-0.0362,-0.0026,0.0013,0.0067,1465,-1182,-1012,6.1
C16,0.0729,0.0192,0.0603,0.0016,0.0020,-0.0023,-1470,821,1333,1.9
C17,0.1243,0.0199,0.1909,-0.0021,0.0004,0.0010,1628,-623,-1695,2.7
H18,0.4294,-0.1068,0.1211,-0.0044,-0.0011,0.0020,550,-43,84,1.1
H19,0.3339,-0.1095,-0.1085,-0.0010,-0.0008,0.0006,564,-417,-594,0.3
H20,0.1601,-0.0148,-0.2610,-0.0021,-0.0009,0.0008,506,143,-514,0.8
H21,-0.0538,-0.0628,-0.3225,0.0036,0.0000,0.0032,-487,-77,-1439,3.2
H22,-0.1089,-0.1463,-0.0307,-0.0005,-0.0022,0.0039,-197,411,-888,2.1
H23,-0.1996,-0.1929,-0.1736,0.0019,-0.0040,0.0028,-24,126,-46,0.3
H24,-0.1597,0.1900,-0.1771,-0.0011,-0.0016,-0.0006,261,2,-122,0.1
H25,-0.3965,0.2929,-0.0793,-0.0016,-0.0012,0.0006,-219,430,39,0.1
H26,-0.5247,0.0750,0.0211,0.0014,-0.0014,0.0009,-9,192,-74,0.2
H27,-0.0281,0.0627,0.0471,0.0004,0.0067,-0.0002,690,-421,-109,1.3
H28,0.0696,0.0536,0.2728,-0.0015,-0.0028,-0.0019,-750,492,1102,1.2

Sum of the work: 54.8 kJ/mol. Energy above the relaxed shape: 54.5 kJ/mol

Cc1ccc(C(=O)C(=O)CO)cc1

atom,x (nm),y (nm),z (nm),dx (nm),dy (nm),dz (nm),Fx (kJ/mol/nm),Fy (kJ/mol/nm),Fz (kJ/mol/nm),work (kJ/mol)
C1,0.3387,0.0101,-0.2317,0.0000,0.0000,0.0000,10,27,14,0.0
C2,0.2079,0.0147,-0.1584,0.0000,0.0000,0.0000,-8,-9,3,0.0
C3,0.1984,-0.0253,-0.0254,0.0000,0.0000,0.0000,4,-2,10,0.0
C4,0.0773,-0.0200,0.0428,0.0000,0.0000,0.0000,1,16,-25,0.0
C5,-0.0373,0.0253,-0.0225,0.0000,0.0000,0.0000,15,21,-51,0.0
C6,-0.1700,0.0293,0.0421,0.0000,0.0000,0.0000,-257,-96,-304,0.0
O7,-0.2727,0.0551,-0.0180,0.0000,0.0000,0.0000,32,39,-86,0.0
C8,-0.1846,0.0021,0.1919,0.0000,0.0000,0.0000,-6258,-2869,-6164,0.0
O9,-0.1095,0.0361,0.2669,-0.0066,-0.0030,-0.0065,6926,3137,6778,49.6
C10,-0.3116,-0.0667,0.2350,0.0000,0.0000,0.0000,-478,-221,-292,0.0
O11,-0.3143,-0.0852,0.3734,0.0000,0.0000,0.0000,86,47,41,0.0
C12,-0.0288,0.0648,-0.1566,0.0000,0.0000,0.0000,-14,10,25,0.0
C13,0.0922,0.0599,-0.2231,0.0000,0.0000,0.0000,32,-3,-3,0.0
H14,0.4172,-0.0324,-0.1696,0.0000,0.0000,0.0000,0,-3,-1,0.0
H15,0.3696,0.1104,-0.2615,0.0000,0.0000,0.0000,-4,-11,-2,0.0
H16,0.3303,-0.0498,-0.3223,0.0000,0.0000,0.0000,-3,-7,-14,0.0
H17,0.2869,-0.0607,0.0259,0.0000,0.0000,0.0000,-5,2,-4,0.0
H18,0.0730,-0.0502,0.1463,0.0000,0.0000,0.0000,12,-10,6,0.0
H19,-0.3959,-0.0065,0.2004,0.0000,0.0000,0.0000,-36,-19,26,0.0
H20,-0.3178,-0.1627,0.1827,0.0000,0.0000,0.0000,-24,-9,25,0.0
H21,-0.2353,-0.0418,0.4082,0.0000,0.0000,0.0000,-36,-29,12,0.0
H22,-0.1184,0.0990,-0.2064,0.0000,0.0000,0.0000,5,-6,10,0.0
H23,0.0980,0.0911,-0.3265,0.0000,0.0000,0.0000,1,-2,-4,0.0

Sum of the work: 49.6 kJ/mol. Energy above the relaxed shape: 44.2 kJ/mol